## Reaction thermochemistry (calculated, isolated molecules, 298.15 K, ±0.9 kcal/mol)

reaction: type, reaction enthalpy (kcal/mol), Gibbs energy of reaction (kcal/mol)
- O=C(COC(F)(F)F)NCOc1ccccc1 + ClCl → O=C(COC(F)(F)F)NCOc1ccccc1Cl + Cl: chlorination of the aromatic ring, -27.8, -27.0
- O=C(COP(=O)(O)O)NCCO + C → CCNC(=O)COP(=O)(O)O + CO: exchange of groups with methane, 6.2, 3.9
- O=C(COP(=O)(O)O)NCCc1ccccc1 + O → NCCc1ccccc1 + O=C(O)COP(=O)(O)O: hydrolysis of the C(=O)-N bond, 11.2, 8.4